**Electron affinities of radicals (computed, isolated molecules, 298.15 K, ±0.5 kcal/mol)**

{"radical": "[CH2]C(=O)C1CNC(N)N1", "anion": "[CH2-]C(=O)C1CNC(N)N1", "electron_affinity_kcal_per_mol": 51.0}
{"radical": "CC(=O)[C]1CNC(N)N1", "anion": "CC(=O)[C-]1CNC(N)N1", "electron_affinity_kcal_per_mol": 26.4}
{"radical": "CC(=O)C1C[N]C(N)N1", "anion": "CC(=O)C1C[N-]C(N)N1", "electron_affinity_kcal_per_mol": 36.3}
{"radical": "CC(=O)C1CNC([NH])N1", "anion": "CC(=O)C1CNC([NH-])N1", "electron_affinity_kcal_per_mol": 40.5}
{"radical": "CC(=O)C1CNC(N)[N]1", "anion": "CC(=O)C1CNC(N)[N-]1", "electron_affinity_kcal_per_mol": 35.9}